Deprotonation enthalpies of N#CCC(N)CO (calculated, gas phase, 298.15 K, ±1.8 kJ/mol):

| ion formed | atom | deprotonation enthalpy (kJ/mol) |
| --- | --- | --- |
| N#CCC(N)C[O-] | O | 1511.0 |
| N#C[CH-]C(N)CO | C | 1522.0 |
| N#CCC([NH-])CO | N | 1554.2 |